# Computed geometry and vibrations (gas phase, Å, at the energy minimum)

## CS[C@H]1C[C@H](Cl)CC[C@H]1C1CC1, C10H17ClS

29
CS[C@H]1C[C@H](Cl)CC[C@H]1C1CC1
C -1.53 -0.93 1.73
H -0.49 0.68 -3.01
S 1.89 0.58 0.70
H 0.46 -1.15 2.51
C 0.46 -1.80 0.47
Cl -0.46 -3.29 2.53
C -0.56 1.63 -1.01
C -1.33 0.44 1.08
H 1.40 -2.33 0.57
H 0.01 2.39 -0.49
C -1.72 2.11 -1.83
H 3.48 -0.24 -0.92
H -1.93 3.17 -1.85
C -0.68 0.31 -0.30
H -0.72 1.08 1.72
H 3.42 -1.29 0.51
H -0.19 -2.41 -0.17
H 0.18 2.37 -2.97
C 0.66 -0.44 -0.19
C -0.21 -1.66 1.83
C -0.45 1.64 -2.50
H -2.30 0.94 0.97
H -2.59 1.47 -1.90
H -1.32 -0.34 -0.91
C 3.39 -0.26 0.16
H -2.22 -1.53 1.14
H 4.23 0.27 0.60
H -1.97 -0.82 2.73
H 1.06 -0.58 -1.20

Harmonic vibrations (cm^-1): 39, 62, 82, 115, 138, 154, 176, 211, 249, 263, 270, 305, 354, 428, 437, 493, 530, 583, 696, 745, 771, 787, 834, 848, 871, 894, 908, 931, 965, 976, 990, 993, 1021, 1036, 1048, 1074, 1078, 1098, 1135, 1142, 1182, 1193, 1202, 1220, 1229, 1250, 1267, 1283, 1308, 1322, 1337, 1342, 1358, 1385, 1388, 1396, 1440, 1474, 1474, 1488, 1491, 1495, 1504, 1519, 2980, 3029, 3029, 3036, 3042, 3044, 3082, 3091, 3096, 3112, 3129, 3136, 3142, 3146, 3169, 3224, 3237
Zero-point energy: 6.881 eV
Entropy at 298.15 K (vibrations below 60 cm^-1 counted as 60): 476.9 J/(mol K)
Rotational constants (GHz): 0.962, 0.474, 0.358

## CS[C@H]1C[C@H](Cl)CC[C@@H]1C1CC1, C10H17ClS

29
CS[C@H]1C[C@H](Cl)CC[C@@H]1C1CC1
H -0.83 1.17 -2.52
H -0.12 2.26 0.24
C 1.26 -0.28 -1.39
H 3.09 -1.57 1.06
C -2.10 -1.04 1.93
Cl 2.42 2.18 -1.13
H -1.33 -0.42 -0.55
H 0.65 -0.92 -2.02
H 2.88 -2.52 -0.43
C 2.54 -2.38 0.59
H -2.01 -1.36 2.96
H -2.24 -1.84 1.22
C -0.70 0.20 0.10
H -0.68 0.61 2.26
H -1.74 2.01 -0.39
S 0.76 -2.05 0.67
H 1.53 1.12 -3.00
H -3.15 0.85 2.49
H -0.17 2.77 -2.19
H 2.71 -3.30 1.15
H -3.37 0.35 0.76
C -2.78 0.28 1.66
C -0.72 1.63 -0.43
C 1.21 1.13 -1.97
H 2.28 -0.65 -1.44
C -0.18 1.73 -1.85
C 0.73 -0.35 0.04
H 1.36 0.25 0.69
C -1.29 0.14 1.49

Harmonic vibrations (cm^-1): 54, 62, 90, 98, 138, 161, 183, 210, 258, 276, 297, 332, 375, 427, 446, 468, 477, 597, 701, 740, 762, 783, 829, 850, 870, 897, 913, 929, 970, 974, 976, 988, 1014, 1050, 1060, 1076, 1089, 1103, 1132, 1137, 1175, 1178, 1200, 1216, 1226, 1247, 1257, 1285, 1319, 1321, 1343, 1358, 1372, 1379, 1388, 1394, 1434, 1472, 1473, 1479, 1487, 1495, 1496, 1518, 2984, 3021, 3026, 3036, 3039, 3042, 3087, 3095, 3102, 3106, 3129, 3137, 3142, 3142, 3148, 3225, 3240
Zero-point energy: 6.882 eV
Entropy at 298.15 K (vibrations below 60 cm^-1 counted as 60): 474.8 J/(mol K)
Rotational constants (GHz): 0.862, 0.560, 0.383

## CS[C@H]1C[C@@H](Cl)CC[C@H]1C1CC1, C10H17ClS

29
CS[C@H]1C[C@@H](Cl)CC[C@H]1C1CC1
H 0.86 1.45 0.97
C 1.45 0.62 0.60
H -2.01 -3.22 0.72
H -2.59 -0.11 0.41
C -1.76 1.00 -1.23
H -2.15 0.31 -1.97
C -1.63 0.30 0.12
H -1.91 -3.27 2.48
C 0.61 0.45 -1.76
H -2.80 -1.96 1.70
C 0.79 -0.26 -0.42
C -0.58 -0.80 0.04
H -0.56 2.04 -2.67
C 2.93 0.89 0.48
H -1.35 1.03 0.88
H 0.30 -0.27 -2.52
H 2.59 -1.04 1.53
C 2.41 0.03 1.60
C -0.43 1.57 -1.69
H 1.57 0.86 -2.08
S -0.39 -1.68 1.62
H -0.12 2.35 -0.99
H -0.90 -1.55 -0.69
H 2.42 0.43 2.60
H 1.44 -1.12 -0.58
C -1.93 -2.61 1.61
Cl -2.99 2.30 -1.12
H 3.29 1.87 0.72
H 3.45 0.39 -0.33

Harmonic vibrations (cm^-1): 60, 68, 87, 110, 141, 165, 174, 217, 248, 272, 290, 313, 341, 398, 420, 446, 548, 608, 737, 749, 774, 788, 833, 839, 870, 898, 918, 944, 956, 974, 980, 992, 1005, 1048, 1058, 1072, 1078, 1102, 1136, 1146, 1154, 1187, 1202, 1215, 1230, 1248, 1268, 1290, 1316, 1324, 1340, 1352, 1361, 1375, 1381, 1389, 1444, 1475, 1477, 1488, 1490, 1494, 1507, 1518, 3013, 3021, 3034, 3042, 3050, 3058, 3070, 3085, 3104, 3111, 3128, 3139, 3144, 3149, 3166, 3227, 3242
Zero-point energy: 6.888 eV
Entropy at 298.15 K (vibrations below 60 cm^-1 counted as 60): 475.2 J/(mol K)
Rotational constants (GHz): 0.828, 0.527, 0.366

## CS[C@H]1C[C@@H](Cl)CC[C@@H]1C1CC1, C10H17ClS

29
CS[C@H]1C[C@@H](Cl)CC[C@@H]1C1CC1
C 0.27 -0.69 -0.08
H -1.32 2.37 -0.56
S 1.40 1.75 0.48
H 3.25 -1.16 1.70
H -0.49 1.38 -1.76
H 0.79 -1.28 1.97
C -0.11 0.76 0.26
C 0.68 3.35 0.89
H -0.04 3.24 1.70
C 1.16 -1.32 0.95
C -2.27 0.50 -0.98
H 0.80 -0.67 -1.04
H -1.54 -1.56 0.70
C -1.93 -0.93 -1.33
H -1.43 -0.94 -2.30
H 0.22 3.83 0.04
H -2.87 0.53 -0.07
C 1.93 -2.56 0.59
H 1.51 3.97 1.24
H -0.63 0.76 1.23
C -1.03 1.35 -0.81
C -1.01 -1.51 -0.26
C 2.66 -1.27 0.80
H 2.03 -3.34 1.33
H 1.83 -2.92 -0.43
H -0.74 -2.54 -0.52
H 3.05 -0.76 -0.07
Cl -3.32 1.21 -2.25
H -2.84 -1.53 -1.42

Harmonic vibrations (cm^-1): 55, 61, 98, 115, 134, 143, 189, 206, 252, 262, 288, 310, 342, 430, 442, 465, 483, 505, 736, 761, 766, 786, 829, 852, 876, 891, 925, 936, 971, 977, 985, 1011, 1016, 1050, 1059, 1078, 1087, 1113, 1132, 1145, 1166, 1193, 1200, 1201, 1226, 1255, 1262, 1287, 1314, 1317, 1334, 1357, 1368, 1372, 1380, 1392, 1434, 1474, 1475, 1489, 1493, 1496, 1505, 1519, 2992, 3004, 3020, 3041, 3042, 3045, 3073, 3085, 3101, 3111, 3130, 3138, 3141, 3144, 3149, 3226, 3242
Zero-point energy: 6.878 eV
Entropy at 298.15 K (vibrations below 60 cm^-1 counted as 60): 477.1 J/(mol K)
Rotational constants (GHz): 0.940, 0.472, 0.329

## C=C[C@H](CO)N/C=C/CCO, C8H15NO2

26
C=C[C@H](CO)N/C=C/CCO
C -0.11 0.05 -1.64
C 0.14 -0.17 -3.13
H -0.45 1.08 -1.50
C -2.47 -0.55 -1.05
H -0.88 -1.93 -1.06
H -0.76 0.08 -3.68
H -0.73 0.73 0.86
C 0.56 1.03 2.63
H 1.45 0.47 -4.42
C -0.02 -0.02 3.58
H 2.28 0.19 0.74
C 1.26 0.25 0.38
H 0.20 0.23 4.61
C -1.19 -0.90 -1.21
H 0.55 -1.44 2.40
H 0.39 -1.22 -3.30
H -3.22 -1.28 -0.78
O 1.23 0.66 -3.51
H 0.13 2.00 2.88
O 0.55 -1.30 3.35
H 1.64 1.09 2.81
C 0.30 0.68 1.20
H -2.79 0.47 -1.18
N 1.13 -0.19 -0.94
H -1.11 -0.06 3.46
H 1.93 0.04 -1.51

Harmonic vibrations (cm^-1): 34, 49, 72, 95, 113, 142, 192, 219, 239, 248, 306, 338, 357, 371, 413, 478, 504, 539, 605, 663, 731, 811, 857, 880, 924, 945, 962, 976, 1003, 1022, 1058, 1082, 1096, 1121, 1151, 1161, 1209, 1224, 1241, 1253, 1278, 1308, 1318, 1325, 1353, 1365, 1376, 1387, 1433, 1451, 1459, 1479, 1517, 1519, 1522, 1692, 1717, 2976, 2999, 3020, 3028, 3078, 3080, 3098, 3141, 3157, 3158, 3177, 3238, 3581, 3784, 3862
Zero-point energy: 6.172 eV
Entropy at 298.15 K (vibrations below 60 cm^-1 counted as 60): 473.2 J/(mol K)
Rotational constants (GHz): 1.835, 0.505, 0.441